# Bond strengths, computed (gas phase, 298.15 K, machine-learned potential, ±0.5 kcal/mol)

## N#CCNC(=O)CO

| bond | radicals formed | bond dissociation enthalpy (kcal/mol) |
| --- | --- | --- |
| C-C | [C]#N + [CH2]NC(=O)CO | 110.0 |
| C-N | [CH2]C#N + [NH]C(=O)CO | 85.6 |
| C-N | N#CC[NH] + O=[C]CO | 98.3 |
| C-C | N#CCN[C]=O + [CH2]O | 87.0 |
| C-O | [CH2]C(=O)NCC#N + [OH] | 91.6 |
| C-H | N#C[CH]NC(=O)CO + [H] | 85.0 |
| N-H | N#CC[N]C(=O)CO + [H] | 109.4 |
| C-H | N#CCNC(=O)[CH]O + [H] | 84.9 |
| O-H | N#CCNC(=O)C[O] + [H] | 105.6 |

## NC(=O)CNC(=O)CF

| bond | radicals formed | bond dissociation enthalpy (kcal/mol) |
| --- | --- | --- |
| C-N | [NH2] + O=[C]CNC(=O)CF | 101.5 |
| C-C | N[C]=O + [CH2]NC(=O)CF | 82.0 |
| C-N | [CH2]C(N)=O + [NH]C(=O)CF | 98.0 |
| C-N | [NH]CC(N)=O + O=[C]CF | 99.3 |
| C-C | NC(=O)CN[C]=O + [CH2]F | 90.0 |
| C-F | [CH2]C(=O)NCC(N)=O + [F] | 108.0 |
| N-H | [NH]C(=O)CNC(=O)CF + [H] | 113.9 |
| C-H | NC(=O)[CH]NC(=O)CF + [H] | 85.9 |
| N-H | NC(=O)C[N]C(=O)CF + [H] | 112.9 |
| C-H | NC(=O)CNC(=O)[CH]F + [H] | 95.4 |

## NC(=O)CNC(=O)CO

| bond | radicals formed | bond dissociation enthalpy (kcal/mol) |
| --- | --- | --- |
| C-N | [NH2] + O=[C]CNC(=O)CO | 101.5 |
| C-C | N[C]=O + [CH2]NC(=O)CO | 82.3 |
| C-N | [CH2]C(N)=O + [NH]C(=O)CO | 94.7 |
| C-N | [NH]CC(N)=O + O=[C]CO | 98.0 |
| C-C | NC(=O)CN[C]=O + [CH2]O | 86.7 |
| C-O | [CH2]C(=O)NCC(N)=O + [OH] | 91.2 |
| N-H | [NH]C(=O)CNC(=O)CO + [H] | 113.4 |
| C-H | NC(=O)[CH]NC(=O)CO + [H] | 85.1 |
| N-H | NC(=O)C[N]C(=O)CO + [H] | 109.3 |
| C-H | NC(=O)CNC(=O)[CH]O + [H] | 84.6 |
| O-H | NC(=O)CNC(=O)C[O] + [H] | 105.6 |

## NCC(=O)NCO

| bond | radicals formed | bond dissociation enthalpy (kcal/mol) |
| --- | --- | --- |
| C-N | [NH2] + [CH2]C(=O)NCO | 84.0 |
| C-C | [CH2]N + O=[C]NCO | 83.9 |
| C-N | NC[C]=O + [NH]CO | 98.7 |
| C-N | [NH]C(=O)CN + [CH2]O | 99.6 |
| C-O | [CH2]NC(=O)CN + [OH] | 92.4 |
| N-H | [NH]CC(=O)NCO + [H] | 100.0 |
| C-H | N[CH]C(=O)NCO + [H] | 85.9 |
| N-H | NCC(=O)[N]CO + [H] | 110.0 |
| C-H | NCC(=O)N[CH]O + [H] | 92.0 |
| O-H | NCC(=O)NC[O] + [H] | 107.4 |

## NCCC(=O)NCBr

| bond | radicals formed | bond dissociation enthalpy (kcal/mol) |
| --- | --- | --- |
| C-N | [NH2] + [CH2]CC(=O)NCBr | 88.8 |
| C-C | [CH2]N + [CH2]C(=O)NCBr | 81.9 |
| C-C | [CH2]CN + O=[C]NCBr | 92.8 |
| C-N | NCC[C]=O + [NH]CBr | 98.7 |
| C-N | [NH]C(=O)CCN + [CH2]Br | 97.8 |
| C-Br | [CH2]NC(=O)CCN + [Br] | 64.6 |
| N-H | [NH]CCC(=O)NCBr + [H] | 100.2 |
| C-H | N[CH]CC(=O)NCBr + [H] | 92.6 |
| C-H | NC[CH]C(=O)NCBr + [H] | 95.6 |
| N-H | NCCC(=O)[N]CBr + [H] | 110.2 |
| C-H | NCCC(=O)N[CH]Br + [H] | 95.5 |

## NCCC(=O)NCC=O

| bond | radicals formed | bond dissociation enthalpy (kcal/mol) |
| --- | --- | --- |
| C-N | [NH2] + [CH2]CC(=O)NCC=O | 87.5 |
| C-C | [CH2]N + [CH2]C(=O)NCC=O | 80.5 |
| C-C | [CH2]CN + O=[C]NCC=O | 90.7 |
| C-N | NCC[C]=O + [NH]CC=O | 98.4 |
| C-N | [NH]C(=O)CCN + [CH2]C=O | 90.1 |
| C-C | [CH2]NC(=O)CCN + [CH]=O | 76.4 |
| N-H | [NH]CCC(=O)NCC=O + [H] | 100.1 |
| C-H | N[CH]CC(=O)NCC=O + [H] | 93.4 |
| C-H | NC[CH]C(=O)NCC=O + [H] | 96.3 |
| N-H | NCCC(=O)[N]CC=O + [H] | 109.4 |
| C-H | NCCC(=O)N[CH]C=O + [H] | 79.9 |
| C-H | NCCC(=O)NC[C]=O + [H] | 89.5 |